Relaxed molecules: computed positions (Å); atoms in no particular order

atom x y z
H1 1.000 -1.835 0.978
H2 -0.004 1.517 -2.860
H3 0.548 2.575 -0.740
N4 2.682 0.034 -2.067
C5 0.207 0.878 -2.005
H6 0.599 -0.970 2.448
H7 0.093 1.511 1.415
C8 0.156 -1.455 1.574
H9 -1.492 -2.571 1.226
O10 -1.400 2.102 -0.696
C11 -0.061 1.671 -0.714
H12 -0.463 0.020 -2.054
C13 0.307 0.890 0.543
H14 -0.375 -3.342 2.147
H15 1.377 0.670 0.566
O16 -1.545 -0.571 0.169
C17 1.587 0.405 -2.076
C18 -0.471 -0.392 0.714
N19 -0.814 -2.452 1.967
H20 -1.935 1.316 -0.536

Bonds of each atom but hydrogen, with their lengths:
N4: C17 1.156
C5: H2 1.088, C11 1.539, H12 1.090, C17 1.461
C8: H1 1.101, H6 1.093, C18 1.504, N19 1.445
O10: C11 1.407, H20 0.964
C11: H3 1.090, C5 1.539, O10 1.407, C13 1.525
C13: H7 1.092, C11 1.525, H15 1.093, C18 1.509
O16: C18 1.218
C17: N4 1.156, C5 1.461
C18: C8 1.504, C13 1.509, O16 1.218
N19: C8 1.445, H9 1.011, H14 1.009

Double bond: O16=C18
Triple bond: N4#C17

SMILES: N#CC[C@@H](O)CC(=O)CN

Atoms in the order of the SMILES: N4, C17, C5, C11, O10, C13, C18, O16, C8, N19

---

atom x y z
C1 2.500 1.220 1.040
H2 0.870 -1.487 -2.213
S3 -2.597 -1.692 -1.287
H4 0.820 -1.326 2.528
H5 0.266 -1.808 0.172
C6 1.202 -0.695 1.737
C7 1.386 -0.154 -0.617
N8 2.580 0.906 4.533
C9 1.001 -0.417 -2.041
C10 2.006 0.401 2.056
C11 2.325 0.681 3.425
H12 3.124 2.065 1.290
H13 1.776 -0.068 -2.726
H14 -4.083 -2.223 0.573
H15 -1.005 0.120 -3.847
C16 -2.364 0.567 -0.150
C17 -3.244 -0.190 0.666
H18 2.569 1.580 -1.066
H19 -0.463 1.902 -2.296
Si20 -0.623 0.443 -2.458
C21 0.897 -0.963 0.413
C22 -3.457 -1.445 0.169
C23 -1.921 -0.111 -1.264
C24 2.186 0.941 -0.282
H25 -2.058 1.578 0.076
H26 -3.698 0.175 1.574

Bonds of each atom but hydrogen, with their lengths:
C1: C10 1.395, H12 1.080, C24 1.387
S3: C22 1.709, C23 1.720
C6: H4 1.082, C10 1.396, C21 1.385
C7: C9 1.498, C21 1.398, C24 1.397
N8: C11 1.159
C9: H2 1.092, C7 1.498, H13 1.092, Si20 1.884
C10: C1 1.395, C6 1.396, C11 1.433
C11: N8 1.159, C10 1.433
C16: C17 1.419, C23 1.377, H25 1.080
C17: C16 1.419, C22 1.367, H26 1.079
Si20: C9 1.884, H15 1.476, H19 1.477, C23 1.849
C21: H5 1.082, C6 1.385, C7 1.398
C22: S3 1.709, H14 1.077, C17 1.367
C23: S3 1.720, C16 1.377, Si20 1.849
C24: C1 1.387, C7 1.397, H18 1.082

Triple bond: N8#C11
Aromatic bonds: C1:C10, C1:C24, S3:C22, S3:C23, C6:C10, C6:C21, C7:C21, C7:C24, C16:C17, C16:C23, C17:C22

SMILES: N#Cc1ccc(C[SiH2]c2cccs2)cc1

Atoms in the order of the SMILES: N8, C11, C10, C1, C24, C7, C9, Si20, C23, C16, C17, C22, S3, C21, C6

---

atom x y z
C1 -1.494 0.911 -2.566
H2 1.675 -1.394 -0.367
H3 -0.179 0.376 3.049
Cl4 -2.521 2.277 -2.004
H5 -0.790 -1.129 -0.965
H6 -0.770 0.898 1.463
H7 0.594 -1.891 3.080
C8 0.893 -1.788 2.046
H9 1.341 -2.649 1.568
C10 -0.297 0.764 -1.698
C11 -0.068 -0.319 -0.955
C12 1.124 -0.503 -0.063
H13 1.790 0.357 -0.178
C14 0.110 0.571 2.018
H15 -2.115 0.021 -2.543
H16 0.402 1.593 -1.685
H17 -1.231 1.148 -3.593
H18 0.818 1.403 2.007
C19 0.719 -0.643 1.384

Bonds of each atom but hydrogen, with their lengths:
C1: Cl4 1.799, C10 1.486, H15 1.085, H17 1.086
Cl4: C1 1.799
C8: H7 1.081, H9 1.082, C19 1.334
C10: C1 1.486, C11 1.333, H16 1.084
C11: H5 1.085, C10 1.333, C12 1.500
C12: H2 1.091, C11 1.500, H13 1.094, C19 1.509
C14: H3 1.088, H6 1.091, H18 1.093, C19 1.499
C19: C8 1.334, C12 1.509, C14 1.499

Double bonds: C8=C19, C10=C11

SMILES: C=C(C)C/C=C/CCl

Atoms in the order of the SMILES: C8, C19, C14, C12, C11, C10, C1, Cl4

---

atom x y z
N1 -1.149 0.715 1.980
C2 -0.127 -2.196 -2.633
H3 -3.182 -2.280 -0.562
H4 -2.126 0.980 2.005
C5 1.366 -0.542 0.916
H6 0.569 -2.916 -3.060
H7 2.651 1.760 1.789
H8 -0.691 -1.718 -3.429
H9 1.219 2.789 1.811
H10 2.450 -0.626 0.993
O11 -1.254 0.743 -1.574
C12 1.564 1.754 1.861
H13 -0.699 1.210 2.738
H14 0.928 -0.945 1.830
H15 1.340 2.494 -0.738
H16 1.040 -1.165 0.084
C17 0.979 0.922 0.716
H18 -1.588 -1.155 0.898
C19 -2.319 -1.785 -1.005
H20 -2.638 -1.209 -1.871
C21 -1.216 0.319 -0.430
C22 -0.560 1.112 0.698
N23 -1.743 -0.872 -0.057
H24 -0.746 2.163 0.448
H25 1.188 0.899 -1.456
C26 1.573 1.439 -0.594
H27 1.313 1.346 2.840
S28 -1.226 -3.123 -1.547
H29 2.658 1.330 -0.568
H30 0.430 -1.443 -2.083

Bonds of each atom but hydrogen, with their lengths:
N1: H4 1.013, H13 1.011, C22 1.466
C2: H6 1.089, H8 1.086, S28 1.802, H30 1.086
C5: H10 1.090, H14 1.091, H16 1.089, C17 1.527
O11: C21 1.221
C12: H7 1.089, H9 1.092, C17 1.531, H27 1.090
C17: C5 1.527, C12 1.531, C22 1.551, C26 1.528
C19: H3 1.089, H20 1.088, N23 1.437, S28 1.811
C21: O11 1.221, C22 1.527, N23 1.355
C22: N1 1.466, C17 1.551, C21 1.527, H24 1.096
N23: H18 1.008, C19 1.437, C21 1.355
C26: H15 1.090, C17 1.528, H25 1.088, H29 1.091
S28: C2 1.802, C19 1.811

Double bond: O11=C21

SMILES: CSCNC(=O)[C@@H](N)C(C)(C)C

Atoms in the order of the SMILES: C2, S28, C19, N23, C21, O11, C22, N1, C17, C26, C5, C12

---

atom x y z
H1 -1.993 -0.571 1.565
C2 0.581 -0.458 1.017
H3 0.383 -0.609 2.073
H4 -4.618 -0.251 0.211
C5 -4.118 0.699 0.405
H6 4.414 -0.883 -0.560
H7 -4.139 0.860 1.483
O8 2.853 -0.378 1.557
C9 2.409 -0.104 -0.768
H10 -4.641 1.504 -0.098
H11 4.298 0.865 -0.361
H12 1.921 0.795 -1.146
Cl13 4.349 0.237 -2.624
C14 -2.690 0.638 -0.068
C15 3.909 0.013 -0.906
H16 -0.196 -0.217 -0.920
O17 -2.229 1.439 -0.848
C18 -1.855 -0.507 0.485
C19 2.012 -0.320 0.678
C20 -0.413 -0.390 0.126
H21 2.039 -0.935 -1.371
H22 -2.277 -1.428 0.067

Bonds of each atom but hydrogen, with their lengths:
C2: H3 1.085, C19 1.477, C20 1.337
C5: H4 1.091, H7 1.090, H10 1.084, C14 1.506
O8: C19 1.218
C9: H12 1.091, C15 1.511, C19 1.515, H21 1.091
Cl13: C15 1.788
C14: C5 1.506, O17 1.209, C18 1.521
C15: H6 1.085, C9 1.511, H11 1.084, Cl13 1.788
O17: C14 1.209
C18: H1 1.091, C14 1.521, C20 1.491, H22 1.096
C19: C2 1.477, O8 1.218, C9 1.515
C20: C2 1.337, H16 1.082, C18 1.491

Double bonds: C2=C20, O8=C19, C14=O17

SMILES: CC(=O)C/C=C/C(=O)CCCl

Atoms in the order of the SMILES: C5, C14, O17, C18, C20, C2, C19, O8, C9, C15, Cl13

---

atom x y z
C1 -0.898 -1.360 -0.350
C2 2.576 0.703 0.076
H3 0.382 -0.859 -1.692
H4 -1.335 -0.377 1.490
H5 1.430 -0.265 1.662
C6 0.022 0.879 0.396
H7 3.524 0.555 0.574
H8 2.526 1.526 -0.625
C9 -1.163 -0.084 0.449
H10 -3.173 0.096 0.144
N11 -2.341 0.652 -0.004
H12 -1.810 -1.957 -0.373
O13 1.946 -0.504 -0.372
O14 -0.555 -1.083 -1.695
H15 -0.164 1.696 1.095
C16 1.341 0.240 0.705
H17 0.077 1.316 -0.604
H18 -0.118 -1.958 0.131
H19 -2.264 0.785 -1.008

Bonds of each atom but hydrogen, with their lengths:
C1: C9 1.529, H12 1.090, O14 1.415, H18 1.094
C2: H7 1.081, H8 1.082, O13 1.433, C16 1.461
C6: C9 1.528, H15 1.091, C16 1.498, H17 1.093
C9: C1 1.529, H4 1.095, C6 1.528, N11 1.461
N11: C9 1.461, H10 1.012, H19 1.016
O13: C2 1.433, C16 1.442
O14: C1 1.415, H3 0.963
C16: C2 1.461, H5 1.086, C6 1.498, O13 1.442

SMILES: N[C@@H](CO)C[C@@H]1CO1

Atoms in the order of the SMILES: N11, C9, C1, O14, C6, C16, C2, O13